## Conformers (computed, gas phase, atoms numbered as in the SMILES, hydrogens last, ±0.1 kcal/mol)

### c1ccc(CCC[C@@H]2NCC[C@H]3SC[C@@H]23)cc1

{"conformer": "1", "shape": "C3-C4-C5-C6 107°; C4-C5-C6-C7 -62°; C5-C6-C7-C8 175°; C6-C7-C8-N9 -52°; C7 on C8 axial; S13 on C12 axial; C14 on C15 axial", "delta_e_kcal_per_mol": 0.00}
{"conformer": "2", "shape": "C3-C4-C5-C6 73°; C4-C5-C6-C7 64°; C5-C6-C7-C8 -176°; C6-C7-C8-N9 -52°; C7 on C8 axial; S13 on C12 axial; C14 on C15 axial", "delta_e_kcal_per_mol": 0.12}
{"conformer": "3", "shape": "C3-C4-C5-C6 -89°; C4-C5-C6-C7 -179°; C5-C6-C7-C8 -175°; C6-C7-C8-N9 -52°; C7 on C8 axial; S13 on C12 axial; C14 on C15 axial", "delta_e_kcal_per_mol": 0.20}
{"conformer": "4", "shape": "C3-C4-C5-C6 64°; C4-C5-C6-C7 61°; C5-C6-C7-C8 -152°; C6-C7-C8-N9 -163°; C7 on C8 axial; S13 on C12 axial; C14 on C15 axial", "delta_e_kcal_per_mol": 0.37}
{"conformer": "5", "shape": "C3-C4-C5-C6 -85°; C4-C5-C6-C7 -175°; C5-C6-C7-C8 -57°; C6-C7-C8-N9 -47°; C7 on C8 axial; S13 on C12 axial; C14 on C15 axial", "delta_e_kcal_per_mol": 0.47}

### c1ccc(CCCCC[C@@H]2CC[C@@H]3CCC[C@@H]3C2)nc1

{"conformer": "1", "shape": "C3-C4-C5-C6 101°; C4-C5-C6-C7 176°; C5-C6-C7-C8 178°; C6-C7-C8-C9 178°; C7-C8-C9-C10 173°", "delta_e_kcal_per_mol": 0.00}
{"conformer": "2", "shape": "C3-C4-C5-C6 117°; C4-C5-C6-C7 -60°; C5-C6-C7-C8 -57°; C6-C7-C8-C9 -58°; C7-C8-C9-C10 -173°; C9 on C10 axial; C14 on C13 equatorial; C16 on C17 axial", "delta_e_kcal_per_mol": 0.02}
{"conformer": "3", "shape": "C3-C4-C5-C6 -111°; C4-C5-C6-C7 66°; C5-C6-C7-C8 -175°; C6-C7-C8-C9 -63°; C7-C8-C9-C10 -172°", "delta_e_kcal_per_mol": 0.10}
{"conformer": "4", "shape": "C3-C4-C5-C6 111°; C4-C5-C6-C7 -64°; C5-C6-C7-C8 178°; C6-C7-C8-C9 174°; C7-C8-C9-C10 56°", "delta_e_kcal_per_mol": 0.20}
{"conformer": "5", "shape": "C3-C4-C5-C6 -70°; C4-C5-C6-C7 -58°; C5-C6-C7-C8 -57°; C6-C7-C8-C9 -55°; C7-C8-C9-C10 -58°", "delta_e_kcal_per_mol": 0.26}

### c1ccc(CCCCC[C@@H]2CC[C@@H]3CCC[C@H]3C2)nc1

{"conformer": "1", "shape": "C3-C4-C5-C6 118°; C4-C5-C6-C7 -60°; C5-C6-C7-C8 -86°; C6-C7-C8-C9 61°; C7-C8-C9-C10 168°; C9 on C10 axial; C14 on C13 equatorial; C16 on C17 equatorial", "delta_e_kcal_per_mol": 0.00}
{"conformer": "2", "shape": "C3-C4-C5-C6 -110°; C4-C5-C6-C7 69°; C5-C6-C7-C8 -169°; C6-C7-C8-C9 59°; C7-C8-C9-C10 51°", "delta_e_kcal_per_mol": 0.16}
{"conformer": "3", "shape": "C3-C4-C5-C6 114°; C4-C5-C6-C7 -61°; C5-C6-C7-C8 -178°; C6-C7-C8-C9 -175°; C7-C8-C9-C10 -179°", "delta_e_kcal_per_mol": 1.91}
{"conformer": "4", "shape": "C3-C4-C5-C6 120°; C4-C5-C6-C7 -57°; C5-C6-C7-C8 -56°; C6-C7-C8-C9 -57°; C7-C8-C9-C10 -171°", "delta_e_kcal_per_mol": 2.48}
{"conformer": "5", "shape": "C3-C4-C5-C6 121°; C4-C5-C6-C7 -58°; C5-C6-C7-C8 -58°; C6-C7-C8-C9 -54°; C7-C8-C9-C10 -55°", "delta_e_kcal_per_mol": 2.64}

### c1ccc(CCCCC[C@@H]2CC[C@H]3CCC[C@@H]3C2)nc1

{"conformer": "1", "shape": "C3-C4-C5-C6 -115°; C4-C5-C6-C7 63°; C5-C6-C7-C8 -179°; C6-C7-C8-C9 179°; C7-C8-C9-C10 176°; C9 on C10 equatorial; C14 on C13 equatorial; C16 on C17 equatorial", "delta_e_kcal_per_mol": 0.00}
{"conformer": "2", "shape": "C3-C4-C5-C6 -114°; C4-C5-C6-C7 57°; C5-C6-C7-C8 61°; C6-C7-C8-C9 178°; C7-C8-C9-C10 -177°; C9 on C10 equatorial; C14 on C13 equatorial; C16 on C17 equatorial", "delta_e_kcal_per_mol": 0.12}
{"conformer": "3", "shape": "C3-C4-C5-C6 74°; C4-C5-C6-C7 57°; C5-C6-C7-C8 61°; C6-C7-C8-C9 176°; C7-C8-C9-C10 175°; C9 on C10 equatorial; C14 on C13 equatorial; C16 on C17 equatorial", "delta_e_kcal_per_mol": 0.30}
{"conformer": "4", "shape": "C3-C4-C5-C6 73°; C4-C5-C6-C7 58°; C5-C6-C7-C8 55°; C6-C7-C8-C9 57°; C7-C8-C9-C10 171°; C9 on C10 equatorial; C14 on C13 equatorial; C16 on C17 equatorial", "delta_e_kcal_per_mol": 0.52}
{"conformer": "5", "shape": "C3-C4-C5-C6 109°; C4-C5-C6-C7 -66°; C5-C6-C7-C8 -178°; C6-C7-C8-C9 178°; C7-C8-C9-C10 -179°; C9 on C10 equatorial; C14 on C13 equatorial; C16 on C17 equatorial", "delta_e_kcal_per_mol": 0.86}

### c1ccc(CCCCCc2cccc3ncccc23)nc1

{"conformer": "1", "shape": "C3-C4-C5-C6 -108°; C4-C5-C6-C7 60°; C5-C6-C7-C8 -98°; C6-C7-C8-C9 173°; C7-C8-C9-C10 -75°", "delta_e_kcal_per_mol": 0.00}
{"conformer": "2", "shape": "C3-C4-C5-C6 -124°; C4-C5-C6-C7 54°; C5-C6-C7-C8 55°; C6-C7-C8-C9 177°; C7-C8-C9-C10 170°", "delta_e_kcal_per_mol": 1.10}
{"conformer": "3", "shape": "C3-C4-C5-C6 -85°; C4-C5-C6-C7 -70°; C5-C6-C7-C8 174°; C6-C7-C8-C9 -68°; C7-C8-C9-C10 -58°", "delta_e_kcal_per_mol": 1.44}
{"conformer": "4", "shape": "C3-C4-C5-C6 100°; C4-C5-C6-C7 179°; C5-C6-C7-C8 179°; C6-C7-C8-C9 -65°; C7-C8-C9-C10 -59°", "delta_e_kcal_per_mol": 2.35}
{"conformer": "5", "shape": "C3-C4-C5-C6 -77°; C4-C5-C6-C7 -62°; C5-C6-C7-C8 -179°; C6-C7-C8-C9 -180°; C7-C8-C9-C10 179°", "delta_e_kcal_per_mol": 2.44}

### c1ccc(CCCN2CCCO[C@@H]3CCCC[C@@H]3C2)cc1

{"conformer": "1", "shape": "C3-C4-C5-C6 -78°; C4-C5-C6-C7 -56°; C5-C6-C7-N8 -60°; C6-C7-N8-C9 -67°; O12 on C13 axial; C19 on C18 equatorial", "delta_e_kcal_per_mol": 0.00}
{"conformer": "2", "shape": "C3-C4-C5-C6 84°; C4-C5-C6-C7 -178°; C5-C6-C7-N8 -176°; C6-C7-N8-C9 -63°; O12 on C13 axial; C19 on C18 equatorial", "delta_e_kcal_per_mol": 1.64}
{"conformer": "3", "shape": "C3-C4-C5-C6 86°; C4-C5-C6-C7 69°; C5-C6-C7-N8 -86°; C6-C7-N8-C9 -68°; O12 on C13 axial; C19 on C18 equatorial", "delta_e_kcal_per_mol": 1.78}
{"conformer": "4", "shape": "C3-C4-C5-C6 -89°; C4-C5-C6-C7 178°; C5-C6-C7-N8 177°; C6-C7-N8-C9 -157°; O12 on C13 axial; C19 on C18 equatorial", "delta_e_kcal_per_mol": 2.20}
{"conformer": "5", "shape": "C3-C4-C5-C6 81°; C4-C5-C6-C7 57°; C5-C6-C7-N8 -91°; C6-C7-N8-C9 153°; O12 on C13 axial; C19 on C18 equatorial", "delta_e_kcal_per_mol": 2.34}